Heats of reaction (calculated, isolated molecules, 298.15 K, ±0.03 eV)

reaction,reaction enthalpy (eV)
C#CC(N)C(=O)OC + ClCl (chlorine) → C#CC(N)C(=O)OCCl + Cl (hydrogen chloride),-1.196
C#CC(N)C(=O)OCC(=O)O + CO (methanol) → C#CC(N)C(=O)OCC(=O)OC + O (water),-0.195
C#CC(N)C(=O)OCC(C)=O + ClCl (chlorine) → C#CC(N)(Cl)C(=O)OCC(C)=O + Cl (hydrogen chloride),-1.233
C#CC(N)C(=O)OCC(C)C + ClCl (chlorine) → C#CC(N)C(=O)OCC(C)CCl + Cl (hydrogen chloride),-1.222
C#CC(N)C(=O)OCC1CC1 + [H][H] (hydrogen) → C#CC(N)C(=O)OCCCC,-1.565
C#CC(N)C(=O)OCCO + ClCl (chlorine) → C#CC(N)C(=O)OC(Cl)CO + Cl (hydrogen chloride),-1.328
C#CC(N)C(=O)OCCc1ccccc1 + O[N+](=O)[O-] (nitric acid) → C#CC(N)C(=O)OCCc1cccc([N+](=O)[O-])c1 + O (water),-1.314
C#CC(N)C(=O)OCN + [H][H] (hydrogen) → C=CC(N)C(=O)OCN,-1.886
C#CC(N)C(=O)OCN(C)C + ClCl (chlorine) → C#CC(N)(Cl)C(=O)OCN(C)C + Cl (hydrogen chloride),-1.303
C#CC(N)C(=O)OCS(C)(=O)=O + ClCl (chlorine) → C#CC(N)C(=O)OC(Cl)S(C)(=O)=O + Cl (hydrogen chloride),-1.095
C#CC(N)C(=O)OCSC + [H][H] (hydrogen) → C=CC(N)C(=O)OCSC,-1.860
C#CC(N)C(=O)OC[N+](=O)[O-] + O (water) → C#CC(N)C(=O)O + O=[N+]([O-])CO,-0.006